# Dissociation curves, calculated (gas phase, molecules kept rigid in the shapes that they have in contact, zero with the same shapes far apart, machine-learned potential, ±0.1 kcal/mol)

## CCC(Cl)Cl and N#Cc1ccccc1 (benzonitrile), Cl···C

distance (Å): energy (kcal/mol)
3.36: -2.6
3.56: -4.0
3.76: -4.4
3.96: -4.2
4.16: -3.7
4.46: -3.0
4.76: -2.3
5.26: -1.4
5.76: -0.9
6.76: -0.4
7.76: -0.2
9.76: 0.0

## O=CBr and CBr (bromomethane), Br···Br

3.70: -2.3
3.90: -3.4
4.10: -3.6
4.30: -3.5
4.50: -3.1
4.80: -2.5
5.10: -1.9
5.60: -1.2
6.10: -0.8
7.10: -0.4
8.10: -0.2
10.10: -0.1

## O[C@@H](Cl)CF and CO (methanol), H···O

1.36: -2.8
1.56: -9.3
1.76: -10.7
1.96: -9.9
2.16: -8.5
2.46: -6.3
2.76: -4.5
3.26: -2.6
3.76: -1.5
4.76: -0.5
5.76: -0.2
7.76: -0.1

## FC1CC1 and CBr (bromomethane), C···Br

3.56: -1.2
3.76: -2.9
3.96: -3.2
4.16: -3.0
4.36: -2.7
4.66: -2.0
4.96: -1.5
5.46: -0.9
5.96: -0.6
6.96: -0.3
7.96: -0.2
9.96: -0.1

## O/C=C/B(O)O and CSC (dimethyl sulfide), H···S

1.88: -2.9
2.08: -6.7
2.28: -7.5
2.48: -7.1
2.68: -6.2
2.98: -4.7
3.28: -3.4
3.78: -2.0
4.28: -1.2
5.28: -0.5
6.28: -0.2
8.28: -0.1

## c1cc[nH+]cc1 (pyridinium) and CS (methanethiol), H···S

1.82: -8.5
2.02: -13.0
2.22: -14.0
2.42: -13.4
2.62: -12.1
2.92: -9.9
3.22: -8.0
3.72: -5.6
4.22: -4.0
5.22: -2.3
6.22: -1.4
8.22: -0.7